Computed isomers of C13H16OS2 (gas phase, 298.15 K, ±0.011 eV)

isomer	enthalpy above the lowest of these (eV)
C=C[C@@H](S/C=C\SC)c1ccc(OC)cc1	0.000
C=C[C@@H](S/C=C/SC)c1ccc(OC)cc1	0.013